## Calculated conformers (isolated molecules, atoms numbered as in the SMILES, hydrogens last, ±0.4 kJ/mol)

### CN(C)[C@@H](CBr)[C@@H]1C[C@@H]([C@H](S)C(=O)[C@@H]2NCC[C@@H]3OCC[C@@H]32)CS1

conformer  shape                                                                                                                                                          relative energy (kJ/mol)
1          C1-N2-C4-C5 83°; N2-C4-C5-Br6 -164°; N2-C4-C7-C8 45°; C8-C9-C10-S11 179°; C9-C10-S11-H39 -71°; C12 on C14 equatorial; O19 on C18 equatorial; C21 on C22 axial  0.00
2          C1-N2-C4-C5 96°; N2-C4-C5-Br6 -67°; N2-C4-C7-C8 44°; C8-C9-C10-S11 60°; C9-C10-S11-H39 -105°; C12 on C14 equatorial; O19 on C18 equatorial; C21 on C22 axial   1.13
3          C1-N2-C4-C5 99°; N2-C4-C5-Br6 -66°; N2-C4-C7-C8 46°; C8-C9-C10-S11 176°; C9-C10-S11-H39 97°; C12 on C14 equatorial; O19 on C18 equatorial; C21 on C22 axial    8.91
4          C1-N2-C4-C5 -99°; N2-C4-C5-Br6 79°; N2-C4-C7-C8 179°; C8-C9-C10-S11 178°; C9-C10-S11-H39 -72°; C12 on C14 equatorial; O19 on C18 equatorial; C21 on C22 axial  9.40
5          C1-N2-C4-C5 109°; N2-C4-C5-Br6 -69°; N2-C4-C7-C8 -70°; C8-C9-C10-S11 47°; C9-C10-S11-H39 150°; C12 on C14 equatorial; O19 on C18 equatorial; C21 on C22 axial  10.02

### CN(C)[C@@H](CBr)[C@@H]1C[C@@H]([C@H](S)C(=O)[C@H]2NCC[C@@H]3OCC[C@@H]32)CS1

conformer  shape                                                                                                                                                          relative energy (kJ/mol)
1          C1-N2-C4-C5 99°; N2-C4-C5-Br6 -70°; N2-C4-C7-C8 -74°; C8-C9-C10-S11 -68°; C9-C10-S11-H39 -64°; C12 on C14 equatorial; O19 on C18 axial; C21 on C22 equatorial  0.00
2          C1-N2-C4-C5 -40°; N2-C4-C5-Br6 -166°; N2-C4-C7-C8 51°; C8-C9-C10-S11 -52°; C9-C10-S11-H39 -64°; C12 on C14 axial; O19 on C18 equatorial; C21 on C22 axial      0.64
3          C1-N2-C4-C5 84°; N2-C4-C5-Br6 -164°; N2-C4-C7-C8 47°; C8-C9-C10-S11 56°; C9-C10-S11-H39 87°; C12 on C14 axial; O19 on C18 equatorial; C21 on C22 axial         6.91
4          C1-N2-C4-C5 53°; N2-C4-C5-Br6 59°; N2-C4-C7-C8 -161°; C8-C9-C10-S11 -56°; C9-C10-S11-H39 88°; C12 on C14 axial; O19 on C18 equatorial; C21 on C22 axial        12.12
5          C1-N2-C4-C5 70°; N2-C4-C5-Br6 82°; N2-C4-C7-C8 173°; C8-C9-C10-S11 53°; C9-C10-S11-H39 63°; C12 on C14 equatorial; O19 on C18 axial; C21 on C22 equatorial     14.97

### CN(C)[C@@H](CC1CCC1)c1cccc(F)c1

conformer  shape                                                                    relative energy (kJ/mol)
1          C1-N2-C4-C5 176°; N2-C4-C5-C6 177°; C4-C5-C6-C7 66°; N2-C4-C10-C11 -52°  0.00
2          C1-N2-C4-C5 168°; N2-C4-C5-C6 -166°; C4-C5-C6-C7 66°; N2-C4-C10-C11 98°  3.38
3          C1-N2-C4-C5 175°; N2-C4-C5-C6 175°; C4-C5-C6-C7 72°; N2-C4-C10-C11 131°  3.92
4          C1-N2-C4-C5 -68°; N2-C4-C5-C6 -59°; C4-C5-C6-C7 -66°; N2-C4-C10-C11 95°  4.05
5          C1-N2-C4-C5 49°; N2-C4-C5-C6 60°; C4-C5-C6-C7 92°; N2-C4-C10-C11 149°    6.92